Heats of reaction (calculated, isolated molecules, 298.15 K, machine-learned potential, ±0.6 kcal/mol)

| reaction | heat of reaction (kcal/mol) |
| --- | --- |
| CB(C)CB(O)O + ClCl (chlorine) ⇌ CB(CCl)CB(O)O + Cl (hydrogen chloride) | -30.0 |
| CB(C)CB(O)O + ClCl (chlorine) ⇌ CB(C)C(Cl)B(O)O + Cl (hydrogen chloride) | -29.4 |
| CB(C)CC#N + ClCl (chlorine) ⇌ CB(C)C(Cl)C#N + Cl (hydrogen chloride) | -22.2 |
| CB(C)CC#N + C (methane) ⇌ C#N (hydrogen cyanide) + CCB(C)C | 13.8 |
| CB(C)CC(=O)O + CO (methanol) ⇌ COC(=O)CB(C)C + O (water) | -4.8 |
| CB(C)CC(=O)O + ClCl (chlorine) ⇌ CB(C)C(Cl)C(=O)O + Cl (hydrogen chloride) | -24.2 |
| CB(C)CC(C)=O + O (water) ⇌ CB(C)CC(C)(O)O | -1.9 |
| CB(C)CC(C)=O + NO (hydroxylamine) ⇌ CB(C)CC(C)=NO + O (water) | -9.9 |
| CB(C)CC(F)(F)F + ClCl (chlorine) ⇌ CB(C)C(Cl)C(F)(F)F + Cl (hydrogen chloride) | -23.5 |
| CB(C)CC(F)F + ClCl (chlorine) ⇌ CB(C)C(Cl)C(F)F + Cl (hydrogen chloride) | -26.2 |
| CB(C)CC(F)F + C (methane) ⇌ CCB(C)C + FCF | 11.4 |
| CB(C)CC(N)=O + O (water) ⇌ CB(C)CC(=O)O + N (ammonia) | -0.1 |
| CB(C)CC(N)=O + ClCl (chlorine) ⇌ CB(C)C(Cl)C(N)=O + Cl (hydrogen chloride) | -28.4 |
| CB(C)CCCO + C (methane) ⇌ CCB(C)C + CCO (ethanol) | 7.2 |
| CB(C)CCCO ⇌ C=CCB(C)C + O (water) | 11.6 |
| CB(C)CCO + ClCl (chlorine) ⇌ CB(C)CC(O)Cl + Cl (hydrogen chloride) | -35.7 |
| CB(C)CCO + C (methane) ⇌ CCB(C)C + CO (methanol) | 6.2 |
| CB(C)CF + ClCl (chlorine) ⇌ CB(C)C(F)Cl + Cl (hydrogen chloride) | -30.6 |
| CB(C)CF + ClCl (chlorine) ⇌ CB(CF)CCl + Cl (hydrogen chloride) | -26.3 |
| CB(C)CN(C)C + ClCl (chlorine) ⇌ CB(CCl)CN(C)C + Cl (hydrogen chloride) | -26.8 |
| CB(C)CN(C)C + ClCl (chlorine) ⇌ CB(C)C(Cl)N(C)C + Cl (hydrogen chloride) | -34.0 |
| CB(C)C[N+](=O)[O-] + ClCl (chlorine) ⇌ CB(CCl)C[N+](=O)[O-] + Cl (hydrogen chloride) | -26.0 |
| CB(C)C[N+](=O)[O-] + ClCl (chlorine) ⇌ CB(C)C(Cl)[N+](=O)[O-] + Cl (hydrogen chloride) | -23.4 |